**Electron affinities of radicals, calculated (gas phase, 298.15 K, ±1.9 kJ/mol)**

radical: anion | electron affinity (kJ/mol)
COC(C)([O])CCO: COC(C)([O-])CCO | 286